**Proton affinities, calculated (isolated molecules, 298.15 K, machine-learned potential, ±1.9 kJ/mol)**

CN=C(C)CC(C)=O

{"ion_formed": "C[NH+]=C(C)CC(C)=O", "atom": "N", "proton_affinity_kj_per_mol": 982.9}

CN=C(C)CCO

{"ion_formed": "C[NH+]=C(C)CCO", "atom": "N", "proton_affinity_kj_per_mol": 979.7}